Isomers (computed, gas phase, 298.15 K):

C10H21NO2Si (±0.2 kcal/mol)

isomer	ΔH relative to the lowest isomer listed (kcal/mol)
CO/C(CCC(C)=O)=N\C[Si](C)(C)C	0.9
CO/C(CCC(C)=O)=N/C[Si](C)(C)C	0.0

C7H17N3 (±0.5 kcal/mol)

isomer	ΔH relative to the lowest isomer listed (kcal/mol)
CN(CNN)C1CCCC1	12.8
CC(C)[C@@H]1CC[C@@H](NN)N1	0.0

C4H3F3N4O4S (±0.3 kcal/mol)

isomer	ΔH relative to the lowest isomer listed (kcal/mol)
O=S(=O)(c1ncon1)N(/C=N/O)C(F)(F)F	0.0
O=S(=O)(c1ncon1)N(/C=N\O)C(F)(F)F	0.1

C5H12N2O (±0.18 kcal/mol)

isomer	ΔH relative to the lowest isomer listed (kcal/mol)
N[C@@H]1CCC[C@H](N)O1	0.0
N[C@@H]1CCC[C@@H](N)O1	2.4

C16H18N4OS2 (±0.3 kcal/mol)

isomer	ΔH relative to the lowest isomer listed (kcal/mol)
c1cn(CO[C@H]2CC[C@@H](Sc3cnc4scnc4c3)CC2)cn1	0.0
c1cn(CO[C@H]2CC[C@H](Sc3cnc4scnc4c3)CC2)cn1	1.2

C4H8BClO2 (±0.4 kcal/mol)

isomer	ΔH relative to the lowest isomer listed (kcal/mol)
OB(O)[C@@H]1C[C@H]1CCl	5.0
OB(O)C/C=C/CCl	0.0
OB(O)[C@@H]1CC[C@@H]1Cl	4.3
OB(O)C1(Cl)CCC1	3.4

C12H10N6O2 (±0.9 kcal/mol)

isomer	ΔH relative to the lowest isomer listed (kcal/mol)
ONc1cc([C@@H](O)c2nccnn2)cc2ccnnc12	72.3
NC(=O)c1ncoc1CNc1ccc2nncnc2c1	0.0

C8H14NO3P (±0.6 kcal/mol)

isomer	ΔH relative to the lowest isomer listed (kcal/mol)
CC(=O)C/C=N\OC(=O)CP(C)C	45.5
COC[C@@H]1C(=O)NC(=O)[C@H]1P(C)C	0.0
CC(=O)NCC(=O)/C=C(\O)P(C)C	6.3